## Calculated enthalpies of homolysis (isolated molecules, 298.15 K, from a machine-learned potential, ±0.5 kcal/mol)

### CC(CCl)OC(=O)COC(F)(F)F

| bond | radicals formed | enthalpy of homolysis (kcal/mol) |
| --- | --- | --- |
| C-C | methyl radical, [CH3] + O=C(COC(F)(F)F)O[CH]CCl | 89.5 |
| C-C | C[CH]OC(=O)COC(F)(F)F + [CH2]Cl | 87.6 |
| C-Cl | [CH2]C(C)OC(=O)COC(F)(F)F + chlorine atom, [Cl] | 84.9 |
| C-O | C[CH]CCl + [O]C(=O)COC(F)(F)F | 90.7 |
| C-O | CC([O])CCl + O=[C]COC(F)(F)F | 100.8 |
| C-C | CC(CCl)O[C]=O + [CH2]OC(F)(F)F | 89.6 |
| C-O | [CH2]C(=O)OC(C)CCl + [O]C(F)(F)F | 90.2 |
| C-O | CC(CCl)OC(=O)C[O] + F[C](F)F | 104.0 |
| C-F | CC(CCl)OC(=O)CO[C](F)F + fluorine atom, [F] | 127.6 |
| C-H | [CH2]C(CCl)OC(=O)COC(F)(F)F + hydrogen atom, [H] | 103.6 |
| C-H | C[C](CCl)OC(=O)COC(F)(F)F + hydrogen atom, [H] | 97.6 |
| C-H | CC([CH]Cl)OC(=O)COC(F)(F)F + hydrogen atom, [H] | 97.9 |
| C-H | CC(CCl)OC(=O)[CH]OC(F)(F)F + hydrogen atom, [H] | 92.8 |

### CC(=O)c1nccc(N(C)C)n1

| bond | radicals formed | enthalpy of homolysis (kcal/mol) |
| --- | --- | --- |
| C-C | methyl radical, [CH3] + CN(C)c1ccnc([C]=O)n1 | 86.5 |
| C-C | acetyl radical, C[C]=O + CN(C)c1ccn[c]n1 | 91.2 |
| C-N | CC(=O)c1n[c]ccn1 + C[N]C | 100.3 |
| C-N | C[N]c1ccnc(C(C)=O)n1 + methyl radical, [CH3] | 80.3 |
| C-H | [CH2]C(=O)c1nccc(N(C)C)n1 + hydrogen atom, [H] | 95.4 |
| C-H | CC(=O)c1n[c]cc(N(C)C)n1 + hydrogen atom, [H] | 107.3 |
| C-H | CC(=O)c1nc[c]c(N(C)C)n1 + hydrogen atom, [H] | 112.5 |
| C-H | [CH2]N(C)c1ccnc(C(C)=O)n1 + hydrogen atom, [H] | 91.2 |

### OCCSCBr

| bond | radicals formed | enthalpy of homolysis (kcal/mol) |
| --- | --- | --- |
| C-O | hydroxyl radical, [OH] + [CH2]CSCBr | 93.5 |
| C-C | [CH2]O + [CH2]SCBr | 81.2 |
| C-S | [CH2]CO + [S]CBr | 76.6 |
| C-S | OCC[S] + [CH2]Br | 72.3 |
| C-Br | [CH2]SCCO + bromine atom, [Br] | 62.0 |
| O-H | [O]CCSCBr + hydrogen atom, [H] | 105.9 |
| C-H | O[CH]CSCBr + hydrogen atom, [H] | 94.7 |
| C-H | OC[CH]SCBr + hydrogen atom, [H] | 94.9 |
| C-H | OCCS[CH]Br + hydrogen atom, [H] | 93.8 |

### CC(=O)ON=Cc1ccco1

| bond | radicals formed | enthalpy of homolysis (kcal/mol) |
| --- | --- | --- |
| C-C | methyl radical, [CH3] + O=[C]ON=Cc1ccco1 | 93.1 |
| C-O | acetyl radical, C[C]=O + [O]N=Cc1ccco1 | 72.5 |
| N-O | CC([O])=O + [N]=Cc1ccco1 | 53.1 |
| C-C | [CH]=NOC(C)=O + [c]1ccco1 | 121.1 |
| C-H | [CH2]C(=O)ON=Cc1ccco1 + hydrogen atom, [H] | 98.7 |
| C-H | CC(=O)ON=[C]c1ccco1 + hydrogen atom, [H] | 105.4 |
| C-H | CC(=O)ON=Cc1[c]cco1 + hydrogen atom, [H] | 120.9 |
| C-H | CC(=O)ON=Cc1c[c]co1 + hydrogen atom, [H] | 120.3 |
| C-H | CC(=O)ON=Cc1cc[c]o1 + hydrogen atom, [H] | 119.9 |

### Sc1ncc(Br)s1

| bond | radicals formed | enthalpy of homolysis (kcal/mol) |
| --- | --- | --- |
| C-S | sulfanyl radical, [SH] + Brc1cn[c]s1 | 86.1 |
| C-Br | Sc1nc[c]s1 + bromine atom, [Br] | 83.6 |
| S-H | [S]c1ncc(Br)s1 + hydrogen atom, [H] | 78.6 |
| C-H | Sc1n[c]c(Br)s1 + hydrogen atom, [H] | 115.9 |

### C=Cc1nc(-c2ccccc2)co1

| bond | radicals formed | enthalpy of homolysis (kcal/mol) |
| --- | --- | --- |
| C-C | vinyl radical, [CH]=C + [c]1nc(-c2ccccc2)co1 | 125.7 |
| C-C | C=Cc1n[c]co1 + phenyl radical, [c]1ccccc1 | 126.0 |
| C-H | [CH]=Cc1nc(-c2ccccc2)co1 + hydrogen atom, [H] | 112.8 |
| C-H | C=[C]c1nc(-c2ccccc2)co1 + hydrogen atom, [H] | 107.8 |
| C-H | C=Cc1nc(-c2[c]cccc2)co1 + hydrogen atom, [H] | 112.3 |
| C-H | C=Cc1nc(-c2c[c]ccc2)co1 + hydrogen atom, [H] | 112.6 |
| C-H | C=Cc1nc(-c2cc[c]cc2)co1 + hydrogen atom, [H] | 113.0 |
| C-H | C=Cc1nc(-c2ccccc2)[c]o1 + hydrogen atom, [H] | 120.7 |